Conformers (computed, isolated molecules, atoms numbered as in the SMILES, hydrogens last, ±0.4 kJ/mol):

c1cc(CNCC2CCCCCCC2)no1

| conformer | shape | ΔE (kJ/mol) |
| --- | --- | --- |
| 1 | C2-C3-C4-N5 -55°; C3-C4-N5-C6 -66°; C4-N5-C6-C7 -56°; N5-C6-C7-C8 175° | 0.00 |
| 2 | C2-C3-C4-N5 -46°; C3-C4-N5-C6 -73°; C4-N5-C6-C7 179°; N5-C6-C7-C8 175° | 1.25 |
| 3 | C2-C3-C4-N5 -52°; C3-C4-N5-C6 179°; C4-N5-C6-C7 178°; N5-C6-C7-C8 62° | 1.61 |
| 4 | C2-C3-C4-N5 -55°; C3-C4-N5-C6 -178°; C4-N5-C6-C7 178°; N5-C6-C7-C8 60° | 2.54 |
| 5 | C2-C3-C4-N5 50°; C3-C4-N5-C6 179°; C4-N5-C6-C7 175°; N5-C6-C7-C8 -61° | 3.41 |

c1cc(CNc2cc3ncncc3c3c2SCC3)ncn1

| conformer | shape | ΔE (kJ/mol) |
| --- | --- | --- |
| 1 | C2-C3-C4-N5 -165°; C3-C4-N5-C6 -170°; C4-N5-C6-C7 -11° | 0.00 |
| 2 | C2-C3-C4-N5 -10°; C3-C4-N5-C6 -81°; C4-N5-C6-C7 12° | 1.39 |
| 3 | C2-C3-C4-N5 174°; C3-C4-N5-C6 173°; C4-N5-C6-C7 8° | 1.62 |
| 4 | C2-C3-C4-N5 135°; C3-C4-N5-C6 -67°; C4-N5-C6-C7 -14° | 3.33 |

c1cc(CNc2ccncn2)c2nnccc2c1

| conformer | shape | ΔE (kJ/mol) |
| --- | --- | --- |
| 1 | C2-C3-C4-N5 116°; C3-C4-N5-C6 -74°; C4-N5-C6-C7 167° | 0.00 |
| 2 | C2-C3-C4-N5 116°; C3-C4-N5-C6 -71°; C4-N5-C6-C7 -19° | 8.87 |

c1cc(CNc2cncnc2)ncn1

| conformer | shape | ΔE (kJ/mol) |
| --- | --- | --- |
| 1 | C2-C3-C4-N5 -161°; C3-C4-N5-C6 -165°; C4-N5-C6-C7 -19° | 0.00 |
| 2 | C2-C3-C4-N5 -11°; C3-C4-N5-C6 -83°; C4-N5-C6-C7 17° | 2.20 |
| 3 | C2-C3-C4-N5 136°; C3-C4-N5-C6 -63°; C4-N5-C6-C7 -24° | 3.31 |
| 4 | C2-C3-C4-N5 -10°; C3-C4-N5-C6 -66°; C4-N5-C6-C7 168° | 4.36 |

c1cc(CNc2cnn[nH]2)c2[nH]c3ccncc3c2c1

| conformer | shape | ΔE (kJ/mol) |
| --- | --- | --- |
| 1 | C2-C3-C4-N5 137°; C3-C4-N5-C6 -72°; C4-N5-C6-C7 -141° | 0.00 |
| 2 | C2-C3-C4-N5 -128°; C3-C4-N5-C6 179°; C4-N5-C6-C7 11° | 4.43 |
| 3 | C2-C3-C4-N5 93°; C3-C4-N5-C6 67°; C4-N5-C6-C7 86° | 7.41 |
| 4 | C2-C3-C4-N5 -131°; C3-C4-N5-C6 176°; C4-N5-C6-C7 -155° | 8.37 |

c1cc(CNc2ncc3c4c(cnc3n2)NCC4)ns1

| conformer | shape | ΔE (kJ/mol) |
| --- | --- | --- |
| 1 | C2-C3-C4-N5 -85°; C3-C4-N5-C6 77°; C4-N5-C6-N7 -170° | 0.00 |
| 2 | C2-C3-C4-N5 85°; C3-C4-N5-C6 -76°; C4-N5-C6-N7 170° | 0.10 |
| 3 | C2-C3-C4-N5 12°; C3-C4-N5-C6 -79°; C4-N5-C6-N7 -18° | 10.87 |
| 4 | C2-C3-C4-N5 3°; C3-C4-N5-C6 71°; C4-N5-C6-N7 19° | 10.98 |